Reaction thermochemistry, calculated (isolated molecules, 298.15 K, machine-learned potential, ±3 kJ/mol)

| reaction | type | reaction enthalpy (kJ/mol) |
| --- | --- | --- |
| CC(=O)CC(=O)C(=O)O + CN -> CN=C(CC(C)=O)C(=O)O + O | imine formation with methylamine | -13 |
| CC(=O)CC(=O)C(=O)O + NO -> CC(CC(=O)C(=O)O)=NO + O | oxime formation | -45 |
| CC(=O)CC(=O)C(=O)O + CO -> COC(O)(CC(C)=O)C(=O)O | addition of methanol to the carbonyl group | -65 |
| CC(=O)CC(=O)C(=O)O + CO -> COC(=O)C(=O)CC(C)=O + O | esterification with methanol | -15 |
| CC(=O)CC(=O)C(=O)c1ccc(C)cc1 + [H][H] -> CC(=O)CC(=O)C(O)c1ccc(C)cc1 | hydrogenation of the C=O bond | -75 |
| CC(=O)CC(=O)C(=O)c1ccc(C)cc1 + C -> CC(=O)CC=O + CC(=O)c1ccc(C)cc1 | exchange of groups with methane | 22 |
| CC(=O)CC(=O)C(=O)c1ccc(C)cc1 + O[N+](=O)[O-] -> CC(=O)CC(=O)C(=O)c1ccc(C)cc1[N+](=O)[O-] + O | nitration of the aromatic ring with nitric acid | -112 |
| CC(=O)CC(=O)C(=O)c1ccc(C)cc1 + O -> CC(=O)CC(O)(O)C(=O)c1ccc(C)cc1 | hydration of the carbonyl group | -42 |
| CC(=O)CC(=O)C=O + [H][H] -> CC(O)CC(=O)C=O | hydrogenation of the C=O bond | -68 |
| CC(=O)CC(=O)C=O + C#N -> CC(=O)CC(=O)C(O)C#N | addition of hydrogen cyanide to the carbonyl group | -70 |
| CC(=O)CC(=O)C=O + ClCl -> O=CC(=O)CC(=O)CCl + Cl | chlorination of a saturated carbon | -103 |
| CC(=O)CC(=O)C=O + O -> CC(=O)CC(O)(O)C=O | hydration of the carbonyl group | -44 |
| CC(=O)NC(=O)C(=O)C(=O)O + CN -> CNC(=O)C(=O)C(=O)NC(C)=O + O | condensation of the acid with methylamine | -51 |
| CC(=O)NC(=O)C(=O)C(=O)O + CO -> COC(=O)C(=O)C(=O)NC(C)=O + O | esterification with methanol | -21 |
| CC(=O)NC(=O)C(=O)C(=O)O + CO -> COC(O)(C(=O)O)C(=O)NC(C)=O | addition of methanol to the carbonyl group | -78 |
| CC(=O)NC(=O)C(=O)C(=O)O + O -> CC(=O)NC(=O)C(O)(O)C(=O)O | hydration of the carbonyl group | -53 |
| CC(=O)NC(=O)C(=O)Cl + O -> CC(N)=O + O=C(O)C(=O)Cl | hydrolysis of the C(=O)-N bond | 9 |
| CC(=O)NC(=O)C(=O)Cl + O -> CC(=O)NC(=O)C(=O)O + Cl | hydrolysis of the acyl chloride | -57 |
| CC(=O)NC(=O)C(=O)Cl + O -> CC(=O)O + NC(=O)C(=O)Cl | hydrolysis of the C(=O)-N bond | -19 |
| CC(=O)NC(=O)C(=O)Cl + ClCl -> O=C(CCl)NC(=O)C(=O)Cl + Cl | chlorination of a saturated carbon | -92 |
| CC(=O)NC(=O)C(=O)c1ccc(N)cc1 + ClCl -> Nc1ccc(C(=O)C(=O)NC(=O)CCl)cc1 + Cl | chlorination of a saturated carbon | -96 |
| CC(=O)NC(=O)C(=O)c1ccc(N)cc1 + C#N -> CC(=O)NC(=O)C(O)(C#N)c1ccc(N)cc1 | addition of hydrogen cyanide to the carbonyl group | -34 |
| CC(=O)NC(=O)C(=O)c1ccc(N)cc1 + CO -> COC(O)(C(=O)NC(C)=O)c1ccc(N)cc1 | addition of methanol to the carbonyl group | -36 |
| CC(=O)NC(=O)C(=O)c1ccc(N)cc1 + O -> CC(N)=O + Nc1ccc(C(=O)C(=O)O)cc1 | hydrolysis of the C(=O)-N bond | -1 |
| CC(=O)OC(=O)C(=O)C(=O)O + C#N -> CC(=O)OC(=O)C(O)(C#N)C(=O)O | addition of hydrogen cyanide to the carbonyl group | -54 |
| CC(=O)OC(=O)C(=O)C(=O)O + CN -> CNC(=O)C(=O)C(=O)OC(C)=O + O | condensation of the acid with methylamine | -54 |
| CC(=O)OC(=O)C(=O)C(=O)O -> CC(=O)OC(=O)C=O + O=C=O | loss of carbon dioxide | -41 |
| CC(=O)OC(=O)C(=O)C(=O)O + CN -> CN=C(C(=O)O)C(=O)OC(C)=O + O | imine formation with methylamine | -33 |
| CC(=O)OC(=O)C(=O)C1CCC1 + [H][H] -> CCC(C)C(=O)C(=O)OC(C)=O | opening of the four-membered ring with hydrogen | -143 |
| CC(=O)OC(=O)C(=O)C1CCC1 + CN -> CN=C(C(=O)OC(C)=O)C1CCC1 + O | imine formation with methylamine | -14 |
| CC(=O)OC(=O)C(=O)C1CCC1 + C#N -> CC(=O)OC(=O)C(O)(C#N)C1CCC1 | addition of hydrogen cyanide to the carbonyl group | -50 |
| CC(=O)OC(=O)C(=O)C1CCC1 + [H][H] -> CC(=O)OC(=O)C(O)C1CCC1 | hydrogenation of the C=O bond | -79 |